Electron affinities of radicals (computed, isolated molecules, 298.15 K, ±3 kJ/mol)

| radical | anion | electron affinity (kJ/mol) |
| --- | --- | --- |
| COC(=O)[CH]NS(=O)(=O)c1ccccc1 | COC(=O)[CH-]NS(=O)(=O)c1ccccc1 | 200.7 |
| COC(=O)C[N]S(=O)(=O)c1ccccc1 | COC(=O)C[N-]S(=O)(=O)c1ccccc1 | 331.7 |